**Computed vibrations (isolated molecules, harmonic)**

NC(=O)[C@@H]1N[C@H]2SN(C(=O)O[C@@H](F)C(=O)O)C[C@@H]21, C8H10FN3O5S

Frequencies (harmonic, cm-1): 13, 38, 43, 56, 78, 93, 115, 130, 161, 164, 169, 204, 263, 284, 295, 334, 354, 370, 442, 460, 473, 491, 522, 552, 577, 610, 622, 635, 642, 726, 738, 766, 787, 807, 862, 904, 958, 963, 1001, 1015, 1028, 1080, 1083, 1096, 1099, 1134, 1160, 1179, 1200, 1216, 1218, 1252, 1281, 1314, 1335, 1344, 1361, 1378, 1387, 1411, 1435, 1441, 1449, 1524, 1630, 1766, 1777, 1832, 3044, 3066, 3081, 3090, 3114, 3129, 3501, 3606, 3744, 3772
Zero-point energy: 534 kJ/mol
Entropy at 298.15 K (vibrations below 60 cm^-1 counted as 60): 563.7 J/(mol K)
Rotational constants (GHz): 0.864, 0.185, 0.171

NC(=O)[C@@H]1N[C@H]2SN(C(=O)O[C@@H](F)C(=O)O)C[C@H]21, C8H10FN3O5S

Frequencies (harmonic, cm-1): 25, 42, 43, 57, 76, 86, 114, 127, 161, 224, 235, 242, 280, 317, 325, 367, 370, 402, 406, 455, 507, 536, 556, 577, 595, 642, 667, 687, 698, 741, 761, 768, 787, 824, 858, 898, 932, 945, 965, 1017, 1029, 1052, 1062, 1089, 1106, 1114, 1156, 1169, 1176, 1202, 1222, 1253, 1271, 1275, 1300, 1334, 1349, 1354, 1369, 1373, 1415, 1421, 1459, 1489, 1594, 1763, 1766, 1835, 3079, 3082, 3099, 3125, 3130, 3155, 3525, 3582, 3734, 3765
Zero-point energy: 536 kJ/mol
Entropy at 298.15 K (vibrations below 60 cm^-1 counted as 60): 551.8 J/(mol K)
Rotational constants (GHz): 0.578, 0.294, 0.240

NC(=O)[C@@H]1N[C@H]2SN(C(=O)O[C@H](F)C(=O)O)C[C@@H]21, C8H10FN3O5S

Frequencies (harmonic, cm-1): 16, 39, 43, 52, 74, 102, 114, 131, 157, 162, 183, 214, 262, 284, 296, 336, 354, 370, 443, 460, 473, 491, 523, 551, 578, 610, 623, 635, 643, 727, 738, 765, 787, 808, 862, 903, 958, 963, 1002, 1015, 1027, 1081, 1083, 1095, 1099, 1134, 1160, 1180, 1200, 1215, 1218, 1252, 1282, 1314, 1336, 1345, 1361, 1378, 1387, 1411, 1435, 1442, 1449, 1524, 1631, 1766, 1777, 1831, 3042, 3066, 3080, 3091, 3114, 3129, 3501, 3606, 3744, 3772
Zero-point energy: 534 kJ/mol
Entropy at 298.15 K (vibrations below 60 cm^-1 counted as 60): 562.6 J/(mol K)
Rotational constants (GHz): 0.921, 0.178, 0.168

NC(=O)[C@@H]1NCC[C@@H](C(=O)Oc2cc3cnncc3cn2)CN1, C14H16N6O3

Frequencies (harmonic, cm-1): 16, 20, 27, 53, 65, 76, 94, 114, 149, 172, 178, 216, 227, 269, 292, 300, 324, 338, 353, 387, 409, 427, 462, 474, 479, 508, 524, 541, 557, 563, 599, 662, 676, 690, 712, 720, 747, 766, 796, 809, 826, 830, 862, 874, 901, 917, 921, 926, 950, 955, 964, 972, 982, 997, 1020, 1061, 1084, 1108, 1117, 1138, 1169, 1171, 1185, 1198, 1207, 1237, 1271, 1283, 1300, 1303, 1324, 1329, 1335, 1343, 1356, 1367, 1381, 1382, 1400, 1408, 1418, 1421, 1459, 1490, 1490, 1496, 1502, 1511, 1519, 1594, 1599, 1630, 1668, 1768, 1820, 2933, 2965, 3039, 3053, 3061, 3086, 3104, 3109, 3169, 3170, 3172, 3214, 3481, 3525, 3593, 3740
Zero-point energy: 813 kJ/mol
Entropy at 298.15 K (vibrations below 60 cm^-1 counted as 60): 604.2 J/(mol K)
Rotational constants (GHz): 1.071, 0.083, 0.081